# Geometry, computed (isolated molecules, Å, at the energy minimum)

## CS[C@@]1(O[C@H]2CCNCN2)C[C@@H](C)C1, C10H20N2OS

34
C10H20N2OS
H -0.57 3.68 1.55
H 2.35 -3.63 0.16
H 2.59 0.02 1.23
C -0.71 -1.47 -1.94
H -0.92 -2.53 -2.08
H 0.17 0.10 1.54
N 1.35 3.09 2.10
C 2.16 1.89 2.25
C -1.81 -0.80 -0.20
C 1.81 -2.85 -0.37
C -0.02 2.76 1.73
N -0.18 1.89 0.57
S 0.30 -2.52 0.55
H 2.52 1.43 0.16
H 0.00 -1.12 -2.68
C 0.61 0.68 0.72
C -0.34 -1.17 -0.47
H 0.14 2.37 -0.26
H -1.98 0.08 0.42
H -3.44 -2.23 -2.03
H -1.85 0.38 -2.02
H -4.15 -0.62 -1.99
H -2.36 -1.66 0.19
H 1.76 3.69 1.39
H 3.19 2.17 2.44
H -3.26 -1.16 -3.41
C -3.29 -1.19 -2.32
H 1.58 -3.19 -1.38
H -0.47 2.26 2.59
O 0.54 -0.06 -0.48
C 2.07 0.96 1.04
H 2.43 -1.95 -0.42
C -2.01 -0.65 -1.72
H 1.80 1.36 3.14

Rotational constants (GHz): 0.896, 0.408, 0.312

## CNC(N)=S, C2H6N2S

11
C2H6N2S
H 0.12 -2.33 -0.44
H 0.71 -0.71 1.03
H -0.30 1.81 1.19
H 1.43 1.43 1.43
C -0.51 -0.39 -0.55
N 0.38 -0.01 0.38
C 0.59 1.38 0.73
S -1.40 0.67 -1.47
H -1.19 -2.03 -1.47
N -0.66 -1.75 -0.66
H 0.83 1.95 -0.16

Rotational constants (GHz): 5.241, 3.758, 2.224

## C#Cc1cccc(C(=O)CC(C)(C)C)c1, C14H16O

31
C14H16O
C 0.68 -0.73 -0.12
H -3.01 4.32 -0.07
C -0.58 -0.42 0.66
C -1.37 3.08 -0.65
C -0.73 1.85 -0.47
H 0.09 -3.13 -1.30
H 2.30 -2.04 -1.84
H 3.11 -3.07 -0.66
C -2.52 3.37 0.08
C -2.39 1.21 1.15
H 2.47 -1.41 1.85
C -3.03 2.43 0.97
H -0.45 -3.27 0.38
H 2.35 -3.16 1.70
H 0.17 1.64 -1.04
C 0.42 -3.23 -0.26
C -1.23 0.91 0.43
H 3.28 -1.32 -0.55
H -2.77 0.48 1.84
H 0.95 -4.18 -0.18
H -0.00 5.55 -3.04
O -1.08 -1.20 1.45
H 0.43 -0.63 -1.18
C -0.84 4.03 -1.58
C 1.81 -2.22 1.57
C -0.39 4.84 -2.36
C 2.58 -2.13 -0.79
H 1.39 0.07 0.09
H -3.93 2.66 1.53
C 1.35 -2.08 0.12
H 0.96 -2.23 2.25

Rotational constants (GHz): 1.098, 0.310, 0.255

## Cc1ccc([C@H](O)CC(=O)CF)cc1, C11H13FO2

27
C11H13FO2
C -0.42 2.96 -0.79
H -1.08 5.00 -0.86
O -0.25 -3.70 1.58
C 0.15 1.38 0.96
C -0.36 4.35 -1.36
H -0.59 4.35 -2.42
H 0.63 4.79 -1.22
H 0.97 -5.12 -0.26
C -1.13 1.95 -1.44
C 0.50 -3.29 0.72
H 1.48 -1.43 0.44
F 2.23 -3.68 -0.89
C 0.22 2.66 0.41
C -1.20 0.67 -0.89
H 0.63 1.16 1.90
H 0.77 3.43 0.93
O -0.45 -0.98 2.26
H -1.57 -1.47 0.60
H 0.41 -1.88 -0.87
C -0.61 -1.03 0.85
H -1.63 2.17 -2.37
C 0.50 -1.87 0.22
C -0.57 0.38 0.31
H -0.56 -1.88 2.57
C 1.50 -4.26 0.13
H -1.77 -0.09 -1.41
H 2.19 -4.58 0.91

Rotational constants (GHz): 1.487, 0.299, 0.274